Tautomeric equilibria (calculated, gas phase, 298.15 K, ±1.2 to 3 kJ/mol):

{"tautomer_a": "N#Cc1cnc(C(=N)O)cn1", "tautomer_b": "N#Cc1cnc(C(N)=O)cn1", "delta_h_a_to_b_kj_per_mol": -51, "delta_g_a_to_b_kj_per_mol": -53}
{"tautomer_a": "O=C(O)C1=CN=CC(=S)C1", "tautomer_b": "O=C(O)c1cncc(S)c1", "delta_h_a_to_b_kj_per_mol": -111, "delta_g_a_to_b_kj_per_mol": -111}
{"tautomer_a": "COC(O)=CN=Cc1ccc([N+](=O)[O-])cc1", "tautomer_b": "COC(=O)CN=Cc1ccc([N+](=O)[O-])cc1", "delta_h_a_to_b_kj_per_mol": -60, "delta_g_a_to_b_kj_per_mol": -63}
{"tautomer_a": "CC(=O)COC(O)=CC(C)C", "tautomer_b": "CC(=O)COC(=O)CC(C)C", "delta_h_a_to_b_kj_per_mol": -109, "delta_g_a_to_b_kj_per_mol": -108}
{"tautomer_a": "C=C(O)COC(=O)CC(C)C", "tautomer_b": "CC(=O)COC(=O)CC(C)C", "delta_h_a_to_b_kj_per_mol": -41, "delta_g_a_to_b_kj_per_mol": -45}
{"tautomer_a": "CC(O)=COC(=O)CC(C)C", "tautomer_b": "CC(=O)COC(=O)CC(C)C", "delta_h_a_to_b_kj_per_mol": -38, "delta_g_a_to_b_kj_per_mol": -38}
{"tautomer_a": "C=C(O)COC(O)=CC(C)C", "tautomer_b": "CC(=O)COC(=O)CC(C)C", "delta_h_a_to_b_kj_per_mol": -159, "delta_g_a_to_b_kj_per_mol": -160}
{"tautomer_a": "C=CC(OC(O)=CCCO)N(C)C", "tautomer_b": "C=CC(OC(=O)CCCO)N(C)C", "delta_h_a_to_b_kj_per_mol": -110, "delta_g_a_to_b_kj_per_mol": -110}
{"tautomer_a": "O=C(O)c1nc(=O)[nH]s1", "tautomer_b": "O=C(O)c1nc(O)ns1", "delta_h_a_to_b_kj_per_mol": -20, "delta_g_a_to_b_kj_per_mol": -18}
{"tautomer_a": "C=CC1NC1=CO", "tautomer_b": "C=CC1NC1C=O", "delta_h_a_to_b_kj_per_mol": -92, "delta_g_a_to_b_kj_per_mol": -90}
{"tautomer_a": "C=C(O)c1ccc2cccc(C(=O)O)c2c1", "tautomer_b": "CC(=O)c1ccc2cccc(C(=O)O)c2c1", "delta_h_a_to_b_kj_per_mol": -54, "delta_g_a_to_b_kj_per_mol": -55}
{"tautomer_a": "N=c1[nH]cns1", "tautomer_b": "Nc1ncns1", "delta_h_a_to_b_kj_per_mol": -42, "delta_g_a_to_b_kj_per_mol": -41}
{"tautomer_a": "N=c1nc[nH]s1", "tautomer_b": "Nc1ncns1", "delta_h_a_to_b_kj_per_mol": -82, "delta_g_a_to_b_kj_per_mol": -82}
{"tautomer_a": "N#CCC(=CO)Cc1ccc(C(F)(F)F)cc1", "tautomer_b": "N#CCC(C=O)Cc1ccc(C(F)(F)F)cc1", "delta_h_a_to_b_kj_per_mol": -29, "delta_g_a_to_b_kj_per_mol": -28}
{"tautomer_a": "C=Cc1cc(CC)cc(=S)[nH]1", "tautomer_b": "C=Cc1cc(CC)cc(S)n1", "delta_h_a_to_b_kj_per_mol": -4, "delta_g_a_to_b_kj_per_mol": -5}
{"tautomer_a": "CC(=O)NC=C(O)C=CCCl", "tautomer_b": "CC(=O)NCC(=O)C=CCCl", "delta_h_a_to_b_kj_per_mol": -18, "delta_g_a_to_b_kj_per_mol": -23}
{"tautomer_a": "C=C(O)N=CC(O)=CCCCl", "tautomer_b": "CC(=O)NCC(=O)C=CCCl", "delta_h_a_to_b_kj_per_mol": -96, "delta_g_a_to_b_kj_per_mol": -103}
{"tautomer_a": "CC(O)=NCC(=O)C=CCCl", "tautomer_b": "CC(=O)NCC(=O)C=CCCl", "delta_h_a_to_b_kj_per_mol": -61, "delta_g_a_to_b_kj_per_mol": -68}
{"tautomer_a": "C=C(O)N=CC(=O)CCCCl", "tautomer_b": "CC(=O)NCC(=O)C=CCCl", "delta_h_a_to_b_kj_per_mol": -86, "delta_g_a_to_b_kj_per_mol": -92}